Bonds broken and formed (calculated, gas phase, 298.15 K, bond dissociation enthalpies in kcal/mol, ±0.5 kcal/mol)

CC(C)(C)C1C=CCC1 + Cl → CC(C)(CCl)C1C=CCC1 + [H][H]: ΔH 15.0 kcal/mol
  broken: C-H in CC(C)(C)C1C=CCC1 101.6, Cl-H in Cl 103.0
  formed: C-Cl in CC(C)(CCl)C1C=CCC1 85.5, H-H in [H][H] 104.1

OB(O)CC(O)(O)O + O → OO + OB(O)CC(O)O: ΔH 75.5 kcal/mol
  broken: O-C in OB(O)CC(O)(O)O 102.9, O-H in O 118.6
  formed: O-O in OO 50.1, C-H in OB(O)CC(O)O 95.9

OCc1cnccc1Cc1ccccc1 + O → Oc1ccccc1 + Cc1ccncc1CO: ΔH 8.7 kcal/mol
  broken: C-C in OCc1cnccc1Cc1ccccc1 92.3, O-H in O 118.6
  formed: C-O in Oc1ccccc1 111.3, C-H in Cc1ccncc1CO 90.9